Bond dissociation enthalpies of O=CCC(O)C=O (calculated, isolated molecules, 298.15 K, ±1.8 kJ/mol):

bond  radicals formed                         bond dissociation enthalpy (kJ/mol)
C-C   formyl radical ([CH]=O) + [CH2]C(O)C=O  351.1
C-C   [CH2]C=O + O=C[CH]O                     266.1
C-O   O=C[CH]CC=O + hydroxyl radical ([OH])   365.8
C-C   O=CC[CH]O + formyl radical ([CH]=O)     330.8
C-H   O=[C]CC(O)C=O + hydrogen atom ([H])     377.7
C-H   O=C[CH]C(O)C=O + hydrogen atom ([H])    382.9
C-H   O=CC[C](O)C=O + hydrogen atom ([H])     336.4
O-H   [O]C(C=O)CC=O + hydrogen atom ([H])     449.5
C-H   O=[C]C(O)CC=O + hydrogen atom ([H])     379.7